**Reaction enthalpies from bond strengths (calculated, gas phase, 298.15 K, bond dissociation enthalpies in kJ/mol, from a machine-learned potential, ±2 kJ/mol)**

C=CCC(O)CC1CCC1 + hydrogen bromide (Br) -> bromocyclobutane (BrC1CCC1) + C=CCC(C)O: ΔH 7.4 kJ/mol
  broken: C-C in C=CCC(O)CC1CCC1 378.5, Br-H in hydrogen bromide (Br) 364.7
  formed: C-Br in bromocyclobutane (BrC1CCC1) 305.6, C-H in C=CCC(C)O 430.2

C=CCC(O)CCC + water (O) -> CCCC(O)CO + ethylene (C=C): ΔH 60.2 kJ/mol
  broken: C-C in C=CCC(O)CCC 427.9, O-H in water (O) 496.4
  formed: C-O in CCCC(O)CO 402.0, C-H in ethylene (C=C) 462.1